Calculated conformers of C=C[C@@H]1CC[C@H](C(C)(C)C)C1 (isolated molecules, atoms numbered as in the SMILES, hydrogens last, machine-learned potential, ±0.4 kJ/mol)

conformer: shape, relative energy (kJ/mol)
1: C1-C2-C3-C4 -122°; C5-C6-C7-C8 64°, 0.0
2: C1-C2-C3-C4 124°; C5-C6-C7-C8 64°, 2.9
3: C1-C2-C3-C4 -7°; C5-C6-C7-C8 178°, 3.6
4: C1-C2-C3-C4 -5°; C5-C6-C7-C8 56°, 6.6
5: C1-C2-C3-C4 108°; C5-C6-C7-C8 179°, 7.1